# Computed bonds broken and formed (gas phase, 298.15 K, bond dissociation enthalpies in kJ/mol, ±2 kJ/mol)

NC=CC=CC=CCl + methane, C -> CC=CC=CC=CCl + ammonia, N: ΔH -5.7 kJ/mol
  broken: C-N in NC=CC=CC=CCl 438.0, C-H in methane, C 438.0
  formed: C-C in CC=CC=CC=CCl 433.1, N-H in ammonia, N 448.6